Computed reaction enthalpies from bond strengths (gas phase, 298.15 K, bond dissociation enthalpies in kJ/mol, from a machine-learned potential, ±1.8 kJ/mol)

C=CCCC + hydrogen fluoride, F -> C=CCF + ethane, CC; broken C-C in C=CCCC 310, F-H in hydrogen fluoride, F 570; formed C-F in C=CCF 407, C-H in ethane, CC 423; ΔH 880 - 830 = 50 kJ/mol